# Conformers (calculated, gas phase, atoms numbered as in the SMILES, hydrogens last, from a machine-learned potential, ±0.1 kcal/mol)

## C[S@@](=O)[C@H]1CC[C@H](Oc2ccccc2)C1

conformer: shape | relative energy (kcal/mol)
- 1: C1-S2-C4-C5 179°; C6-C7-O8-C9 174°; C7-O8-C9-C10 -6° | 0.00
- 2: C1-S2-C4-C5 180°; C6-C7-O8-C9 75°; C7-O8-C9-C10 -175° | 0.07
- 3: C1-S2-C4-C5 170°; C6-C7-O8-C9 169°; C7-O8-C9-C10 175° | 1.18
- 4: C1-S2-C4-C5 72°; C6-C7-O8-C9 78°; C7-O8-C9-C10 1° | 1.70

## C[S@@](=O)[C@@H]1CC[C@@H]([Si](C)(C)C)C1

- 1: C1-S2-C4-C5 -63°; C6-C7-Si8-C9 175° | 0.00
- 2: C1-S2-C4-C5 -172°; C6-C7-Si8-C9 61° | 0.96
- 3: C1-S2-C4-C5 69°; C6-C7-Si8-C9 179° | 1.76

## C[S@@](=O)[C@H]1CC[C@@H](c2ccc([N+](=O)[O-])cc2)C1

- 1: C1-S2-C4-C5 173°; C6-C7-C8-C9 -118°; C10-C11-N12-O13 2° | 0.00
- 2: C1-S2-C4-C5 178°; C6-C7-C8-C9 85°; C10-C11-N12-O13 -1° | 1.08

## C[S@@](=O)[C@H]1CC[C@H](c2ccc([N+](=O)[O-])cc2)C1

- 1: C1-S2-C4-C5 172°; C6-C7-C8-C9 124°; C10-C11-N12-O13 -1° | 0.00
- 2: C1-S2-C4-C5 173°; C6-C7-C8-C9 127°; C10-C11-N12-O13 -179° | 0.03
- 3: C1-S2-C4-C5 74°; C6-C7-C8-C9 -57°; C10-C11-N12-O13 -180° | 0.54
- 4: C1-S2-C4-C5 73°; C6-C7-C8-C9 59°; C10-C11-N12-O13 179° | 1.14
- 5: C1-S2-C4-C5 169°; C6-C7-C8-C9 -51°; C10-C11-N12-O13 0° | 1.48

## C[S@@](=O)[C@H]1CC[C@@H](c2cccs2)C1

- 1: C1-S2-C4-C5 177°; C6-C7-C8-C9 60° | 0.00
- 2: C1-S2-C4-C5 -179°; C6-C7-C8-C9 -127° | 0.05
- 3: C1-S2-C4-C5 78°; C6-C7-C8-C9 140° | 0.86
- 4: C1-S2-C4-C5 -54°; C6-C7-C8-C9 -124° | 1.57
- 5: C1-S2-C4-C5 72°; C6-C7-C8-C9 63° | 1.72

## CS[C@@H]1CC[C@@H](C(C)=O)C1

- 1: C1-S2-C3-C4 -69°; C5-C6-C7-C8 -83° | 0.00
- 2: C1-S2-C3-C4 -176°; C5-C6-C7-C8 -77° | 0.14
- 3: C1-S2-C3-C4 -179°; C5-C6-C7-C8 -80° | 0.23
- 4: C1-S2-C3-C4 -174°; C5-C6-C7-C8 -157° | 0.39
- 5: C1-S2-C3-C4 -67°; C5-C6-C7-C8 -158° | 0.40